## Enthalpies of homolysis of CSCSCC(=O)O, computed (isolated molecules, 298.15 K, ±0.5 kcal/mol)

bond: radicals formed | enthalpy of homolysis (kcal/mol)
C-O: CSCSC[C]=O + [OH] | 108.0
O-H: CSCSCC([O])=O + [H] | 107.4
C-H: [CH2]SCSCC(=O)O + [H] | 94.6
C-H: CS[CH]SCC(=O)O + [H] | 91.0
C-H: CSCS[CH]C(=O)O + [H] | 86.9
C-C: [CH2]SCSC + O=[C]O | 84.7
C-S: [CH3] + O=C(O)CSC[S] | 75.0
C-S: CSC[S] + [CH2]C(=O)O | 69.3
C-S: [CH2]SC + O=C(O)C[S] | 69.0
C-S: C[S] + [CH2]SCC(=O)O | 67.7